Calculated interaction energies (isolated molecules, molecules kept rigid in the shapes that they have in contact, zero with the same shapes far apart, from a machine-learned potential, ±0.4 kJ/mol)

FCCCF and ethanol, CCO, F···H

distance (Å): energy (kJ/mol)
- 1.65: -5
- 1.85: -17
- 2.05: -19
- 2.25: -18
- 2.45: -16
- 2.75: -12
- 3.05: -9
- 3.55: -5
- 4.05: -3
- 5.05: -2
- 6.05: -1
- 8.05: 0

O=CC[C@@H](O)S and chloroform, ClC(Cl)Cl, S···Cl

- 3.28: -19
- 3.48: -24
- 3.68: -25
- 3.88: -25
- 4.08: -23
- 4.38: -19
- 4.68: -16
- 5.18: -11
- 5.68: -7
- 6.68: -3
- 7.68: -2
- 9.68: -1

ethanol, CCO and chlorine, ClCl, O···Cl

- 2.29: -5
- 2.49: -15
- 2.69: -18
- 2.89: -16
- 3.09: -14
- 3.39: -10
- 3.69: -7
- 4.19: -4
- 4.69: -2
- 5.69: -1
- 6.69: 0
- 8.69: 0

fluoride, [F-] and dimethyl disulfide, CSSC, F···H

- 1.38: -83
- 1.58: -103
- 1.78: -108
- 1.98: -105
- 2.18: -99
- 2.48: -87
- 2.78: -75
- 3.28: -57
- 3.78: -44
- 4.78: -26
- 5.78: -17
- 7.78: -8

methylammonium, C[NH3+] and isobutane, CC(C)C, H···C

- 1.92: -20
- 2.12: -33
- 2.32: -36
- 2.52: -34
- 2.72: -31
- 3.02: -25
- 3.32: -19
- 3.82: -13
- 4.32: -9
- 5.32: -5
- 6.32: -3
- 8.32: -1

guanidinium, NC(N)=[NH2+] and nitrogen, N#N, N···N

- 2.94: -10
- 3.14: -16
- 3.34: -17
- 3.54: -16
- 3.74: -15
- 4.04: -12
- 4.34: -9
- 4.84: -6
- 5.34: -4
- 6.34: -2
- 7.34: -1
- 9.34: -1